## Geometry (computed, isolated molecules, Å, at the energy minimum)

### CN1C[C@@](N)(B(O)O)[C@@H](C[C@@H](O)S)C[C@@H]1Br, C8H18BBrN2O3S

Rotational constants (GHz): 0.478, 0.244, 0.183

34
CN1C[C@@](N)(B(O)O)[C@@H](C[C@@H](O)S)C[C@@H]1Br C8H18BBrN2O3S
C 0.05 -1.52 3.48
N 0.30 -0.90 2.20
C -0.92 -0.41 1.56
C -0.63 0.48 0.34
N -1.95 0.84 -0.19
B 0.12 1.81 0.80
O 0.96 1.84 1.86
O -0.09 2.95 0.09
C 0.22 -0.35 -0.65
C 0.69 0.36 -1.93
C -0.36 0.51 -3.03
O -1.01 1.76 -2.88
S 0.50 0.39 -4.65
C 1.46 -0.91 0.06
C 1.14 -1.64 1.34
Br 0.31 -3.45 0.82
H -0.42 -0.80 4.15
H -0.62 -2.39 3.38
H 0.98 -1.86 3.92
H -1.55 -1.26 1.26
H -1.48 0.17 2.29
H -1.86 1.54 -0.91
H -2.39 0.03 -0.61
H 1.01 0.96 2.27
H 0.39 3.69 0.46
H -0.39 -1.22 -0.95
H 1.07 1.36 -1.70
H 1.52 -0.22 -2.33
H -1.08 -0.31 -3.00
H -1.53 1.93 -3.67
H -0.61 0.21 -5.38
H 2.14 -0.08 0.32
H 2.01 -1.58 -0.60
H 2.02 -1.98 1.87

### CN1C[C@@](N)(B(O)O)[C@@H](C[C@H](O)S)C[C@H]1Br, C8H18BBrN2O3S

Rotational constants (GHz): 0.444, 0.287, 0.213

34
CN1C[C@@](N)(B(O)O)[C@@H](C[C@H](O)S)C[C@H]1Br C8H18BBrN2O3S
C -1.44 3.02 -1.61
N -1.10 1.64 -1.33
C 0.22 1.48 -0.72
C 0.69 0.03 -0.76
N 0.82 -0.49 -2.14
B 2.13 -0.13 -0.09
O 2.97 -1.11 -0.54
O 2.52 0.70 0.91
C -0.36 -0.87 -0.03
C -0.28 -0.78 1.50
C 0.61 -1.86 2.09
O 0.02 -3.10 1.75
S 0.72 -1.59 3.89
C -1.76 -0.57 -0.58
C -2.10 0.89 -0.73
Br -2.64 1.64 1.14
H -2.41 3.06 -2.11
H -0.69 3.44 -2.28
H -1.49 3.61 -0.70
H 0.92 2.10 -1.29
H 0.21 1.86 0.31
H -0.08 -0.49 -2.60
H 1.41 0.13 -2.68
H 2.54 -1.55 -1.28
H 3.40 0.50 1.23
H -0.14 -1.90 -0.31
H 0.07 0.20 1.83
H -1.28 -0.91 1.93
H 1.62 -1.81 1.70
H 0.50 -3.80 2.21
H 1.81 -2.34 4.08
H -1.85 -1.00 -1.58
H -2.51 -1.06 0.04
H -3.05 1.05 -1.24